**Bonds broken and formed (computed, gas phase, 298.15 K, bond dissociation enthalpies in kJ/mol, ±2 kJ/mol)**

C=C(C)C(Cl)CCC(F)F + F → FCCC(F)F + C=C(C)CCl; broken C-C in C=C(C)C(Cl)CCC(F)F 316.6, F-H in F 570.3; formed C-F in FCCC(F)F 471.3, C-H in C=C(C)CCl 357.5; ΔH 886.9 - 828.8 = 58.1 kJ/mol

CCCNC(=O)CCl + N → CCCNC(N)=O + CCl; broken C-C in CCCNC(=O)CCl 358.9, N-H in N 448.6; formed C-N in CCCNC(N)=O 403.5, C-H in CCl 414.8; ΔH 807.5 - 818.3 = -10.8 kJ/mol

C#CC1CCC(F)C(N)C1 + O → C#CC1CCC(O)C(N)C1 + F; broken C-F in C#CC1CCC(F)C(N)C1 486.5, O-H in O 496.4; formed C-O in C#CC1CCC(O)C(N)C1 414.5, F-H in F 570.3; ΔH 982.9 - 984.8 = -1.9 kJ/mol

CO[SiH2]B(O)O + CCl → C + OB(O)[SiH2]OCCl; broken H-C in CO[SiH2]B(O)O 406.7, C-Cl in CCl 349.7; formed H-C in C 438.0, C-Cl in OB(O)[SiH2]OCCl 347.7; ΔH 756.4 - 785.7 = -29.3 kJ/mol